## Effects of one substituent (computed, gas phase, 298.15 K, machine-learned potential, ±0.03 eV)

### Addition of water to the C≡N bond with O

substituent	molecule	product	reaction enthalpy (eV)
trifluoromethoxy	Cc1ccc(CC(N)(C#N)OC(F)(F)F)cc1	Cc1ccc(CC(N)(OC(F)(F)F)C(N)=O)cc1	-1.045
chloromethyl	Cc1ccc(CC(N)(C#N)CCl)cc1	Cc1ccc(CC(N)(CCl)C(N)=O)cc1	-0.951
methoxymethyl	COCC(N)(C#N)Cc1ccc(C)cc1	COCC(N)(Cc1ccc(C)cc1)C(N)=O	-0.948
H	Cc1ccc(CC(N)C#N)cc1	Cc1ccc(CC(N)C(N)=O)cc1	-0.904
phenyl	Cc1ccc(CC(N)(C#N)c2ccccc2)cc1	Cc1ccc(CC(N)(C(N)=O)c2ccccc2)cc1	-0.866

### Bond dissociation enthalpy

substituent	molecule	product	bond dissociation enthalpy (eV)
aminomethyl	NCCCCCCC(=O)O	NCCC[CH]CCC(=O)O + [H]	4.172
cyclopropyl	O=C(O)CCCCCC1CC1	O=C(O)CC[CH]CCC1CC1 + [H]	4.289
nitro	O=C(O)CCCCC[N+](=O)[O-]	O=C(O)CC[CH]CC[N+](=O)[O-] + [H]	4.299
ethynyl	C#CCCCCCC(=O)O	C#CCC[CH]CCC(=O)O + [H]	4.316
chloro	O=C(O)CCCCCCl	O=C(O)CC[CH]CCCl + [H]	4.318

### Proton affinity

substituent	molecule	product	proton affinity (eV)
formyl	COC(=O)COC(=O)c1cccc(C=O)c1	COC(=O)C[OH+]C(=O)c1cccc(C=O)c1	8.069
methoxycarbonyl	COC(=O)COC(=O)c1cccc(C(=O)OC)c1	COC(=O)C[OH+]C(=O)c1cccc(C(=O)OC)c1	8.243
methylthio	COC(=O)COC(=O)c1cccc(SC)c1	COC(=O)C[OH+]C(=O)c1cccc(SC)c1	8.290
tert-butyl	COC(=O)COC(=O)c1cccc(C(C)(C)C)c1	COC(=O)C[OH+]C(=O)c1cccc(C(C)(C)C)c1	8.376
dimethylamino	COC(=O)COC(=O)c1cccc(N(C)C)c1	COC(=O)C[OH+]C(=O)c1cccc(N(C)C)c1	8.506